**Geometry of CC(C)/C=N/C[SiH3], C5H13NSi, calculated (gas phase, Å, at the energy minimum)**

20
C5H13NSi
H -0.8192 1.1965 -4.2456
H -1.9168 -0.1353 2.1664
C -0.0894 -0.5014 -2.2073
H 1.6560 0.7725 1.3290
C -0.8875 0.2021 2.2899
C -0.3164 -0.7678 0.0933
N 0.4523 -0.4425 -0.8620
H -1.0549 -1.0236 -2.2564
H 2.2206 -0.8824 1.1802
C 0.0923 -0.6976 1.5354
Si -0.2710 1.2484 -2.8742
H -0.0129 -1.7117 1.9371
H -1.2004 2.0041 -2.0108
H -0.8199 1.2264 1.9219
C 1.5283 -0.2375 1.7166
H -0.6585 0.2078 3.3545
H 0.6146 -1.0379 -2.8464
H 1.7903 -0.2393 2.7742
H 1.0362 1.9287 -2.8976
H -1.3438 -1.1095 -0.0983

Rotational constants (GHz): 4.215, 0.901, 0.871